Computed geometry and vibrations (isolated molecules, Å, at the energy minimum)

**C1CC[C@H](N[C@H]2CC[C@@H]3C[C@H]4OSC[C@@]342)NC1, C13H22N2OS**

39
C1CC[C@H](N[C@H]2CC[C@@H]3C[C@H]4OSC[C@@]342)NC1 C13H22N2OS
C -2.695 -1.502 -2.533
C -2.857 -1.076 -1.078
C -1.902 -1.866 -0.191
C -0.454 -1.749 -0.675
N 0.041 -0.389 -0.485
C 0.452 -0.074 0.880
C 1.825 -0.654 1.268
C 2.824 0.316 0.623
C 2.196 1.698 0.809
C 2.303 2.281 2.238
C 0.824 1.942 2.497
O -0.054 3.041 2.722
S -0.238 3.866 1.277
C -0.338 2.326 0.343
C 0.671 1.429 1.034
N -0.294 -2.057 -2.094
C -1.241 -1.348 -2.960
H -2.997 -2.548 -2.645
H -3.339 -0.908 -3.185
H -3.885 -1.222 -0.744
H -2.632 -0.012 -0.988
H -2.175 -2.926 -0.210
H -1.980 -1.540 0.847
H 0.159 -2.482 -0.134
H 0.831 -0.281 -1.113
H -0.337 -0.410 1.555
H 1.936 -0.640 2.355
H 1.954 -1.685 0.939
H 2.924 0.091 -0.441
H 3.820 0.249 1.060
H 2.448 2.399 0.016
H 2.481 3.354 2.263
H 3.011 1.778 2.895
H 0.619 1.228 3.293
H -0.090 2.520 -0.698
H -1.341 1.904 0.405
H -0.408 -3.054 -2.221
H -1.089 -1.710 -3.977
H -0.974 -0.290 -2.949

Frequencies (harmonic, cm-1): 20, 42, 64, 99, 129, 156, 191, 225, 231, 250, 301, 319, 365, 374, 406, 425, 452, 462, 500, 524, 552, 612, 656, 667, 699, 740, 764, 767, 797, 816, 822, 832, 841, 846, 885, 888, 911, 919, 938, 943, 953, 994, 995, 1015, 1036, 1051, 1058, 1071, 1078, 1092, 1096, 1110, 1139, 1145, 1162, 1174, 1190, 1206, 1213, 1223, 1232, 1244, 1258, 1266, 1284, 1285, 1309, 1312, 1314, 1334, 1340, 1352, 1356, 1360, 1372, 1387, 1391, 1400, 1412, 1461, 1464, 1479, 1482, 1487, 1492, 1496, 1500, 1503, 1507, 2961, 3013, 3024, 3036, 3040, 3041, 3048, 3060, 3060, 3062, 3074, 3077, 3086, 3088, 3090, 3092, 3098, 3100, 3129, 3129, 3494, 3527
Zero-point energy: 908 kJ/mol
Entropy at 298.15 K (vibrations below 60 cm^-1 counted as 60): 509.7 J/(mol K)
Rotational constants (GHz): 0.780, 0.267, 0.228

**N#C[C@]12CNCC[C@H]1CC[C@H]2C(=O)Cc1ccc(O/C=N/O)cc1, C18H21N3O3**

45
N#C[C@]12CNCC[C@H]1CC[C@H]2C(=O)Cc1ccc(O/C=N/O)cc1 C18H21N3O3
N 2.732 1.262 0.273
C 1.656 1.061 0.648
C 0.289 0.877 1.140
C -0.649 0.520 -0.037
N -0.830 1.615 -0.986
C -1.337 2.825 -0.338
C -0.459 3.303 0.813
C -0.179 2.192 1.817
C -1.366 1.747 2.678
C -1.081 0.283 3.066
C 0.207 -0.119 2.330
C 0.275 -1.608 2.009
O -0.669 -2.333 2.234
C 1.558 -2.187 1.424
C 1.386 -2.382 -0.066
C 0.297 -3.105 -0.560
C 0.009 -3.105 -1.916
C 0.820 -2.382 -2.777
O 0.419 -2.215 -4.101
C -0.398 -1.138 -4.258
N -0.665 -0.390 -3.269
O -1.529 0.655 -3.599
C 1.966 -1.753 -2.328
C 2.246 -1.757 -0.965
H -0.274 -0.346 -0.579
H -1.626 0.257 0.372
H 0.066 1.811 -1.424
H -2.346 2.602 0.015
H -1.429 3.605 -1.092
H 0.489 3.665 0.407
H -0.931 4.147 1.322
H 0.628 2.510 2.483
H -1.471 2.395 3.546
H -2.297 1.818 2.116
H -1.888 -0.379 2.763
H -0.957 0.155 4.139
H 1.079 0.092 2.959
H 1.726 -3.140 1.926
H 2.407 -1.531 1.614
H -0.364 -3.612 0.130
H -0.871 -3.599 -2.302
H -0.766 -1.014 -5.268
H -1.561 1.111 -2.737
H 2.586 -1.205 -3.024
H 3.103 -1.210 -0.599

Frequencies (harmonic, cm-1): 35, 52, 63, 81, 90, 102, 111, 124, 134, 138, 166, 170, 196, 202, 236, 273, 309, 318, 325, 330, 358, 383, 388, 416, 424, 467, 472, 482, 505, 525, 540, 567, 582, 613, 628, 648, 678, 686, 725, 744, 760, 800, 823, 837, 843, 852, 857, 880, 883, 917, 930, 935, 944, 957, 971, 987, 998, 1022, 1035, 1043, 1045, 1052, 1061, 1073, 1094, 1119, 1122, 1131, 1156, 1160, 1177, 1192, 1212, 1219, 1232, 1249, 1252, 1258, 1266, 1294, 1302, 1310, 1311, 1316, 1326, 1348, 1349, 1358, 1371, 1378, 1388, 1396, 1408, 1450, 1480, 1481, 1489, 1497, 1499, 1507, 1524, 1525, 1547, 1635, 1654, 1707, 1754, 2277, 3021, 3026, 3038, 3044, 3056, 3056, 3065, 3077, 3082, 3100, 3107, 3115, 3127, 3132, 3195, 3197, 3198, 3209, 3211, 3474, 3512
Zero-point energy: 978 kJ/mol
Entropy at 298.15 K (vibrations below 60 cm^-1 counted as 60): 620.6 J/(mol K)
Rotational constants (GHz): 0.350, 0.221, 0.171

**N#C[C@]12CNCC[C@H]1CC[C@@H]2C(=O)Cc1ccc(O/C=N\O)cc1, C18H21N3O3**

45
N#C[C@]12CNCC[C@H]1CC[C@@H]2C(=O)Cc1ccc(O/C=N\O)cc1 C18H21N3O3
N -1.879 4.390 -1.703
C -1.567 3.506 -1.026
C -1.118 2.454 -0.103
C -2.336 1.813 0.571
N -1.879 0.897 1.603
C -1.185 1.612 2.668
C 0.107 2.179 2.104
C -0.150 3.108 0.917
C 1.117 3.349 0.088
C 1.153 2.218 -0.970
C -0.187 1.464 -0.817
C -0.728 0.860 -2.092
O -1.865 1.046 -2.467
C 0.209 -0.072 -2.843
C 0.540 -1.268 -1.987
C -0.480 -2.120 -1.564
C -0.214 -3.203 -0.736
C 1.090 -3.426 -0.313
O 1.429 -4.498 0.488
C 0.569 -4.804 1.484
N 0.604 -5.891 2.140
O 1.608 -6.741 1.664
C 2.125 -2.602 -0.730
C 1.843 -1.528 -1.564
H -2.918 1.273 -0.173
H -2.961 2.622 0.977
H -2.666 0.384 1.973
H -0.971 0.915 3.477
H -1.796 2.430 3.079
H 0.749 1.350 1.801
H 0.644 2.738 2.872
H -0.579 4.043 1.283
H 2.006 3.354 0.717
H 1.059 4.316 -0.409
H 1.239 2.643 -1.970
H 1.998 1.546 -0.828
H -0.052 0.625 -0.130
H -0.297 -0.368 -3.761
H 1.124 0.461 -3.104
H -1.496 -1.937 -1.892
H -1.008 -3.874 -0.440
H -0.168 -4.066 1.767
H 1.508 -7.504 2.238
H 3.131 -2.812 -0.398
H 2.649 -0.884 -1.890

Frequencies (harmonic, cm-1): 8, 15, 29, 40, 49, 73, 80, 104, 111, 125, 138, 143, 169, 204, 232, 263, 273, 304, 320, 354, 398, 398, 402, 410, 419, 422, 453, 468, 495, 536, 540, 548, 572, 599, 604, 643, 648, 694, 720, 731, 759, 798, 808, 822, 838, 850, 860, 874, 882, 900, 915, 924, 952, 956, 961, 973, 981, 990, 1003, 1036, 1038, 1057, 1074, 1093, 1118, 1126, 1138, 1154, 1158, 1171, 1186, 1193, 1210, 1222, 1226, 1248, 1254, 1261, 1273, 1289, 1300, 1304, 1314, 1322, 1339, 1342, 1345, 1352, 1354, 1367, 1389, 1396, 1402, 1428, 1453, 1476, 1481, 1490, 1495, 1504, 1515, 1516, 1548, 1634, 1658, 1733, 1762, 2283, 2943, 2958, 3037, 3053, 3056, 3058, 3060, 3069, 3088, 3092, 3098, 3115, 3119, 3120, 3176, 3178, 3201, 3211, 3211, 3553, 3844
Zero-point energy: 975 kJ/mol
Entropy at 298.15 K (vibrations below 60 cm^-1 counted as 60): 645.3 J/(mol K)
Rotational constants (GHz): 0.435, 0.126, 0.114

**CC(C)(C)CCBr, C6H13Br**

20
CC(C)(C)CCBr C6H13Br
C -0.638 1.496 0.106
C -0.207 0.123 -0.408
C 0.138 0.237 -1.892
C -1.352 -0.873 -0.239
C 1.057 -0.364 0.319
C 0.898 -0.542 1.814
Br 2.567 -1.164 2.605
H -1.468 1.878 -0.490
H 0.183 2.212 0.037
H -0.969 1.457 1.144
H 0.451 -0.728 -2.294
H -0.727 0.577 -2.463
H 0.950 0.948 -2.049
H -1.692 -0.931 0.795
H -1.049 -1.873 -0.555
H -2.205 -0.573 -0.849
H 1.369 -1.316 -0.115
H 1.866 0.347 0.135
H 0.667 0.385 2.328
H 0.163 -1.297 2.072

Frequencies (harmonic, cm-1): 64, 94, 147, 208, 232, 274, 279, 333, 335, 413, 419, 462, 677, 762, 765, 934, 947, 954, 956, 961, 1038, 1062, 1092, 1142, 1218, 1270, 1278, 1289, 1345, 1371, 1403, 1404, 1431, 1486, 1488, 1493, 1495, 1496, 1515, 1516, 1525, 3024, 3026, 3029, 3034, 3079, 3101, 3102, 3102, 3103, 3106, 3108, 3112, 3174
Zero-point energy: 471 kJ/mol
Entropy at 298.15 K (vibrations below 60 cm^-1 counted as 60): 399.9 J/(mol K)
Rotational constants (GHz): 4.093, 0.622, 0.617